Computed bond strengths (gas phase, 298.15 K, some bonds left out, machine-learned potential, ±0.6 kcal/mol):

NC(=O)c1cc2cccc([N+](=O)[O-])c2[nH]1:

| bond | radicals formed | bond dissociation enthalpy (kcal/mol) |
| --- | --- | --- |
| C-N | [NH2] (amino radical) + O=[C]c1cc2cccc([N+](=O)[O-])c2[nH]1 | 100.4 |
| C-C | N[C]=O + O=[N+]([O-])c1cccc2c[c][nH]c12 | 109.5 |
| N-H | [NH]C(=O)c1cc2cccc([N+](=O)[O-])c2[nH]1 + [H] (hydrogen atom) | 111.3 |
| C-H | NC(=O)c1[c]c2cccc([N+](=O)[O-])c2[nH]1 + [H] (hydrogen atom) | 119.6 |
| C-H | NC(=O)c1cc2[c]ccc([N+](=O)[O-])c2[nH]1 + [H] (hydrogen atom) | 113.6 |
| N-H | NC(=O)C1=Cc2cccc([N+](=O)[O-])c2[N]1 + [H] (hydrogen atom) | 99.7 |

NC(=O)c1cccc2cc(Br)[nH]c12:

| bond | radicals formed | bond dissociation enthalpy (kcal/mol) |
| --- | --- | --- |
| C-N | [NH2] (amino radical) + O=[C]c1cccc2cc(Br)[nH]c12 | 99.7 |
| C-C | N[C]=O + Brc1cc2ccc[c]c2[nH]1 | 106.9 |
| C-Br | NC(=O)c1cccc2c[c][nH]c12 + [Br] (bromine atom) | 86.5 |
| N-H | [NH]C(=O)c1cccc2cc(Br)[nH]c12 + [H] (hydrogen atom) | 111.1 |
| C-H | NC(=O)c1[c]ccc2cc(Br)[nH]c12 + [H] (hydrogen atom) | 111.3 |
| C-H | NC(=O)c1c[c]cc2cc(Br)[nH]c12 + [H] (hydrogen atom) | 113.3 |
| C-H | NC(=O)c1cc[c]c2cc(Br)[nH]c12 + [H] (hydrogen atom) | 113.3 |
| C-H | NC(=O)c1cccc2[c]c(Br)[nH]c12 + [H] (hydrogen atom) | 121.2 |
| N-H | NC(=O)c1cccc2c1[N]C(Br)=C2 + [H] (hydrogen atom) | 90.7 |

NC(=O)c1cccc2cc(C(F)(F)F)[nH]c12:

| bond | radicals formed | bond dissociation enthalpy (kcal/mol) |
| --- | --- | --- |
| C-N | [NH2] (amino radical) + O=[C]c1cccc2cc(C(F)(F)F)[nH]c12 | 100.0 |
| C-C | N[C]=O + FC(F)(F)c1cc2ccc[c]c2[nH]1 | 106.8 |
| C-C | NC(=O)c1cccc2c[c][nH]c12 + F[C](F)F | 115.7 |
| C-F | NC(=O)c1cccc2cc([C](F)F)[nH]c12 + [F] (fluorine atom) | 118.0 |
| N-H | [NH]C(=O)c1cccc2cc(C(F)(F)F)[nH]c12 + [H] (hydrogen atom) | 111.3 |
| C-H | NC(=O)c1[c]ccc2cc(C(F)(F)F)[nH]c12 + [H] (hydrogen atom) | 111.3 |
| C-H | NC(=O)c1c[c]cc2cc(C(F)(F)F)[nH]c12 + [H] (hydrogen atom) | 113.5 |
| C-H | NC(=O)c1cc[c]c2cc(C(F)(F)F)[nH]c12 + [H] (hydrogen atom) | 113.5 |
| C-H | NC(=O)c1cccc2[c]c(C(F)(F)F)[nH]c12 + [H] (hydrogen atom) | 121.1 |
| N-H | NC(=O)c1cccc2c1[N]C(C(F)(F)F)=C2 + [H] (hydrogen atom) | 94.3 |

NC(=O)c1cccc2cc(Cl)[nH]c12:

| bond | radicals formed | bond dissociation enthalpy (kcal/mol) |
| --- | --- | --- |
| C-N | [NH2] (amino radical) + O=[C]c1cccc2cc(Cl)[nH]c12 | 99.7 |
| C-C | N[C]=O + Clc1cc2ccc[c]c2[nH]1 | 106.9 |
| C-Cl | NC(=O)c1cccc2c[c][nH]c12 + [Cl] (chlorine atom) | 101.4 |
| N-H | [NH]C(=O)c1cccc2cc(Cl)[nH]c12 + [H] (hydrogen atom) | 111.2 |
| C-H | NC(=O)c1[c]ccc2cc(Cl)[nH]c12 + [H] (hydrogen atom) | 111.3 |
| C-H | NC(=O)c1c[c]cc2cc(Cl)[nH]c12 + [H] (hydrogen atom) | 113.4 |
| C-H | NC(=O)c1cc[c]c2cc(Cl)[nH]c12 + [H] (hydrogen atom) | 113.3 |
| C-H | NC(=O)c1cccc2[c]c(Cl)[nH]c12 + [H] (hydrogen atom) | 121.3 |
| N-H | NC(=O)c1cccc2c1[N]C(Cl)=C2 + [H] (hydrogen atom) | 90.4 |